Acidities of C#CCCC(=O)N=CB(O)O, calculated (isolated molecules, 298.15 K, from a machine-learned potential, ±0.02 eV)

ion formed              atom  deprotonation enthalpy (eV)
C#CC[CH-]C(=O)N=CB(O)O  C     14.862
C#CCCC(=O)N=CB([O-])O   O     15.133
[C-]#CCCC(=O)N=CB(O)O   C     15.519